Electron affinities of radicals, calculated (gas phase, 298.15 K, from a machine-learned potential, ±1.9 kJ/mol):

radical: anion, electron affinity (kJ/mol)
- O=C([CH]O)ON=CF: O=C([CH-]O)ON=CF, 153.1
- [O]CC(=O)ON=CF: O=C(C[O-])ON=CF, 240.1